**Conformers, calculated (gas phase, atoms numbered as in the SMILES, hydrogens last, machine-learned potential, ±0.004 eV)**

**Nc1ccc(N(Br)C(=O)O)cc1**

{"conformer": "1", "shape": "H13-N1-C2-C3 26°; C4-C5-N6-Br7 -94°; C5-N6-C8-O9 -178°; N6-C8-O10-H17 180°", "delta_e_ev": 0.000}
{"conformer": "2", "shape": "H13-N1-C2-C3 157°; C4-C5-N6-Br7 99°; C5-N6-C8-O9 -11°; N6-C8-O10-H17 177°", "delta_e_ev": 0.003}
{"conformer": "3", "shape": "H13-N1-C2-C3 158°; C4-C5-N6-Br7 -97°; C5-N6-C8-O9 160°; N6-C8-O10-H17 4°", "delta_e_ev": 0.106}
{"conformer": "4", "shape": "H13-N1-C2-C3 157°; C4-C5-N6-Br7 89°; C5-N6-C8-O9 18°; N6-C8-O10-H17 4°", "delta_e_ev": 0.125}

**Nc1ccc(N(C(=O)O)C(F)(F)F)cc1**

{"conformer": "1", "shape": "H16-N1-C2-C3 157°; C4-C5-N6-C7 -97°; C5-N6-C7-O8 -169°; N6-C7-O9-H20 179°; C5-N6-C10-F11 103°", "delta_e_ev": 0.000}
{"conformer": "2", "shape": "H16-N1-C2-C3 156°; C4-C5-N6-C7 -97°; C5-N6-C7-O8 8°; N6-C7-O9-H20 -179°; C5-N6-C10-F11 -15°", "delta_e_ev": 0.012}
{"conformer": "3", "shape": "H16-N1-C2-C3 25°; C4-C5-N6-C7 101°; C5-N6-C7-O8 165°; N6-C7-O9-H20 2°; C5-N6-C10-F11 142°", "delta_e_ev": 0.115}
{"conformer": "4", "shape": "H16-N1-C2-C3 -157°; C4-C5-N6-C7 102°; C5-N6-C7-O8 -4°; N6-C7-O9-H20 10°; C5-N6-C10-F11 150°", "delta_e_ev": 0.200}

**Nc1ccc(N(C(=O)O)C2CC2)cc1**

{"conformer": "1", "shape": "H15-N1-C2-C3 156°; C4-C5-N6-C7 -131°; C5-N6-C7-O8 -8°; N6-C7-O9-H19 180°; C5-N6-C10-C11 51°", "delta_e_ev": 0.000}
{"conformer": "2", "shape": "H15-N1-C2-C3 27°; C4-C5-N6-C7 49°; C5-N6-C7-O8 -8°; N6-C7-O9-H19 180°; C5-N6-C10-C11 51°", "delta_e_ev": 0.007}
{"conformer": "3", "shape": "H15-N1-C2-C3 156°; C4-C5-N6-C7 117°; C5-N6-C7-O8 -171°; N6-C7-O9-H19 -179°; C5-N6-C10-C11 -51°", "delta_e_ev": 0.010}